Geometry and vibrations, calculated (gas phase, Å, at the energy minimum):

N=C/C=C\CCl, C4H6ClN:

Frequencies (harmonic, cm-1): 39, 125, 214, 238, 401, 429, 617, 685, 789, 868, 936, 977, 1014, 1092, 1099, 1184, 1250, 1283, 1290, 1397, 1450, 1500, 1639, 1703, 3076, 3102, 3166, 3178, 3193, 3474
Zero-point energy: 59.2 kcal/mol
Entropy at 298.15 K (vibrations below 60 cm^-1 counted as 60): 345.4 J/(mol K)
Rotational constants (GHz): 8.469, 1.138, 1.074

12
N=C/C=C\CCl
H 0.481 0.954 1.333
H -1.250 1.007 0.203
C 1.224 0.184 1.162
Cl 1.226 -0.865 2.619
C -0.103 -0.535 -0.860
C 0.965 -0.632 -0.055
H -0.173 -1.174 -1.730
N -2.175 0.375 -1.546
H -2.895 1.044 -1.282
H 1.726 -1.366 -0.288
C -1.235 0.368 -0.680
H 2.209 0.641 1.124

N=C/C=C\CN, C4H8N2:

Frequencies (harmonic, cm-1): 54, 132, 215, 240, 305, 417, 455, 643, 732, 842, 867, 910, 996, 1017, 1074, 1100, 1124, 1176, 1234, 1285, 1320, 1381, 1423, 1451, 1513, 1639, 1659, 1706, 3023, 3061, 3080, 3163, 3186, 3472, 3506, 3595
Zero-point energy: 75.8 kcal/mol
Entropy at 298.15 K (vibrations below 60 cm^-1 counted as 60): 343.6 J/(mol K)
Rotational constants (GHz): 11.059, 1.574, 1.469

14
N=C/C=C\CN
H 0.714 -1.285 2.018
C -0.455 1.253 -0.180
N -0.095 -1.765 1.646
H -1.235 -1.854 -0.079
H 1.739 2.252 -2.340
H 1.145 0.350 -1.376
H -1.716 0.284 1.171
H 0.141 -2.746 1.591
H -0.906 2.217 0.020
C 0.634 1.286 -1.150
H 0.403 -1.308 -0.396
N 0.963 2.394 -1.698
C -0.911 0.164 0.455
C -0.421 -1.243 0.318

N=C/C=C\N, C3H6N2:

Frequencies (harmonic, cm-1): 185, 242, 285, 417, 451, 735, 753, 797, 814, 973, 994, 1079, 1117, 1179, 1253, 1332, 1400, 1485, 1571, 1632, 1696, 3062, 3184, 3227, 3446, 3501, 3734
Zero-point energy: 58.0 kcal/mol
Entropy at 298.15 K (vibrations below 60 cm^-1 counted as 60): 303.7 J/(mol K)
Rotational constants (GHz): 9.569, 4.689, 3.147

11
N=C/C=C\N
H -0.629 -0.314 -2.008
H -0.083 1.917 -1.279
H 0.122 -2.158 1.544
C -0.234 -1.312 -0.123
H -0.507 -2.269 -0.571
N 0.135 -1.239 1.115
C -0.314 -0.168 -0.987
C -0.004 1.094 -0.580
H 0.620 2.365 0.896
N 0.406 1.418 0.660
H 0.489 0.664 1.333

N=C/C=C\OC(F)(F)F, C4H4F3NO:

Frequencies (harmonic, cm-1): 20, 96, 113, 138, 220, 385, 388, 449, 458, 596, 624, 640, 750, 756, 850, 901, 947, 1037, 1108, 1114, 1218, 1237, 1276, 1283, 1324, 1395, 1452, 1650, 1720, 3093, 3213, 3233, 3475
Zero-point energy: 53.1 kcal/mol
Entropy at 298.15 K (vibrations below 60 cm^-1 counted as 60): 386.0 J/(mol K)
Rotational constants (GHz): 4.196, 0.747, 0.712

13
N=C/C=C\OC(F)(F)F
C 0.063 0.336 -1.912
F 0.635 -2.372 2.044
F -1.010 -1.083 2.570
C -0.245 0.577 0.524
H 0.415 -0.687 -1.780
C -0.306 1.072 -0.710
C 0.203 -1.129 2.021
O 0.193 -0.719 0.735
H -0.652 2.086 -0.837
H -0.520 1.130 1.409
F 1.003 -0.380 2.779
N -0.036 0.904 -3.053
H 0.258 0.266 -3.790

N=C/C=C/[N+](=O)[O-], C3H4N2O2:

Frequencies (harmonic, cm-1): 71, 150, 161, 231, 359, 423, 603, 673, 750, 806, 892, 987, 999, 1082, 1106, 1225, 1261, 1306, 1388, 1420, 1592, 1650, 1703, 3068, 3216, 3247, 3477
Zero-point energy: 48.4 kcal/mol
Entropy at 298.15 K (vibrations below 60 cm^-1 counted as 60): 344.5 J/(mol K)
Rotational constants (GHz): 10.372, 1.226, 1.096

11
N=C/C=C/[N+](=O)[O-]
C 0.877 -0.023 0.401
C -0.395 0.155 0.051
H -1.059 0.741 0.669
O 0.665 1.227 2.328
N -2.154 -0.245 -1.475
H -2.383 -0.714 -2.349
C -0.930 -0.435 -1.172
N 1.407 0.564 1.621
H 1.620 -0.585 -0.140
O 2.590 0.338 1.846
H -0.239 -1.023 -1.780

N=C/C=C/c1ccc(Cl)cc1, C9H8ClN:

Frequencies (harmonic, cm-1): 34, 92, 97, 136, 222, 251, 279, 356, 369, 414, 475, 509, 563, 644, 700, 709, 770, 837, 844, 857, 904, 964, 982, 996, 1033, 1086, 1098, 1122, 1124, 1198, 1219, 1254, 1286, 1313, 1329, 1352, 1415, 1439, 1531, 1611, 1639, 1652, 1691, 3046, 3139, 3181, 3185, 3198, 3214, 3216, 3476
Zero-point energy: 91.6 kcal/mol
Entropy at 298.15 K (vibrations below 60 cm^-1 counted as 60): 416.8 J/(mol K)
Rotational constants (GHz): 4.475, 0.333, 0.310

19
N=C/C=C/c1ccc(Cl)cc1
H 2.366 2.475 -1.834
Cl 3.992 0.359 -2.800
H 0.537 -1.832 -0.234
C 0.816 1.513 -0.688
H -1.230 -1.727 1.000
C -0.921 0.345 0.609
C -2.754 -0.538 1.958
H 0.330 2.444 -0.426
H -4.162 -1.252 2.998
H 2.556 -1.793 -1.640
C -1.562 -0.707 1.144
C 2.572 0.344 -1.813
C 0.281 0.309 -0.222
C 0.925 -0.883 -0.576
N -3.352 -1.551 2.460
H -3.093 0.491 2.107
H -1.321 1.335 0.804
C 1.957 1.541 -1.479
C 2.062 -0.872 -1.367